## Electron affinities of radicals (computed, gas phase, 298.15 K, ±0.6 kcal/mol)

radical: anion; electron affinity (kcal/mol)
C#Cc1cnc2c(n1)[N]CC(C=C)C2: C#Cc1cnc2c(n1)[N-]CC(C=C)C2; 55.0
[C]#Cc1cnc2c(n1)NCC(C=C)C2: [C-]#Cc1cnc2c(n1)NCC(C=C)C2; 78.2
C#Cc1cncc([N]C(=O)c2nnsn2)n1: C#Cc1cncc([N-]C(=O)c2nnsn2)n1; 84.1
[C]#Cc1cncc(NC(=O)c2nnsn2)n1: [C-]#Cc1cncc(NC(=O)c2nnsn2)n1; 89.2
[C]#Cc1cncnn1: [C-]#Cc1cncnn1; 90.2